Vibrations (computed, isolated molecules, harmonic)

N#C[C@H]1C[C@](Cl)(S(=O)(=O)N[C@H]2CC[C@H](C(F)(F)F)C2)CS1, C11H14ClF3N2O2S2:

Vibrational wavenumbers, cm⁻¹: 13, 24, 29, 45, 68, 72, 85, 119, 128, 142, 186, 193, 208, 210, 243, 253, 269, 289, 289, 343, 363, 379, 393, 412, 433, 440, 453, 498, 522, 553, 578, 584, 605, 628, 650, 657, 687, 739, 758, 796, 837, 843, 875, 914, 926, 940, 951, 957, 995, 999, 1031, 1034, 1047, 1103, 1117, 1136, 1141, 1148, 1172, 1190, 1200, 1206, 1214, 1221, 1254, 1271, 1276, 1296, 1305, 1314, 1326, 1328, 1348, 1354, 1358, 1376, 1405, 1426, 1475, 1479, 1492, 1493, 1501, 1517, 2290, 3029, 3056, 3075, 3076, 3078, 3097, 3098, 3106, 3122, 3128, 3136, 3142, 3155, 3580
Zero-point energy: 162.0 kcal/mol
Entropy at 298.15 K (vibrations below 60 cm^-1 counted as 60): 626.2 J/(mol K)
Rotational constants (GHz): 0.430, 0.140, 0.118

N#C[C@H]1C[C@](Cl)(S(=O)(=O)N[C@@H]2CC[C@@H](C(F)(F)F)C2)CS1, C11H14ClF3N2O2S2:

Vibrational wavenumbers, cm⁻¹: 13, 21, 29, 46, 66, 73, 84, 101, 127, 155, 184, 193, 201, 210, 245, 258, 288, 289, 298, 338, 355, 379, 388, 399, 435, 452, 456, 499, 522, 553, 579, 583, 607, 628, 650, 659, 683, 739, 758, 797, 843, 844, 874, 912, 926, 941, 950, 959, 994, 998, 1030, 1033, 1047, 1104, 1118, 1135, 1142, 1148, 1173, 1190, 1199, 1206, 1213, 1222, 1253, 1271, 1277, 1297, 1306, 1314, 1326, 1328, 1347, 1353, 1358, 1376, 1405, 1427, 1473, 1478, 1492, 1494, 1501, 1517, 2289, 3031, 3052, 3073, 3076, 3078, 3098, 3098, 3105, 3120, 3129, 3135, 3142, 3156, 3579
Zero-point energy: 162.0 kcal/mol
Entropy at 298.15 K (vibrations below 60 cm^-1 counted as 60): 626.9 J/(mol K)
Rotational constants (GHz): 0.548, 0.118, 0.110

OB(O)c1cncc(Nc2cccc(/C=C/c3cn[nH]c3)n2)c1, C15H14BN5O2:

Vibrational wavenumbers, cm⁻¹: 17, 27, 33, 45, 52, 62, 72, 118, 130, 143, 171, 202, 236, 240, 281, 311, 328, 341, 353, 412, 448, 453, 455, 483, 507, 514, 518, 538, 596, 597, 608, 635, 670, 675, 687, 692, 724, 733, 739, 756, 795, 818, 820, 859, 875, 890, 894, 942, 946, 948, 954, 992, 1000, 1001, 1010, 1016, 1034, 1042, 1051, 1059, 1108, 1130, 1164, 1170, 1197, 1213, 1245, 1247, 1256, 1273, 1296, 1324, 1329, 1345, 1376, 1387, 1402, 1406, 1430, 1445, 1471, 1485, 1498, 1504, 1562, 1596, 1611, 1631, 1641, 1645, 1698, 3135, 3140, 3164, 3180, 3184, 3197, 3210, 3251, 3252, 3264, 3630, 3690, 3846, 3892
Zero-point energy: 178.2 kcal/mol
Entropy at 298.15 K (vibrations below 60 cm^-1 counted as 60): 612.2 J/(mol K)
Rotational constants (GHz): 0.271, 0.196, 0.117